Computed forces (±0.009 eV/Å), one bond to hydrogen stretched or pressed. Atoms in the order of the SMILES, hydrogens last

molecule	bond	relaxed length (Å)	length (Å)	force on H, away from its neighbour (eV/Å)	energy above the relaxed shape (eV)
C#CCC/C(=N\Cc1ccc(F)cc1)OC	C16–H28	1.085	0.954	6.558	0.376